**Isomers of C7H13BrSi, calculated (isolated molecules, 298.15 K, ±0.8 kJ/mol)**

{"isomer": "C[Si](C)(C)/C=C/C=C\\Br", "relative_enthalpy_kj_per_mol": 0.0}
{"isomer": "C[Si](C)(C)/C=C/C=C/Br", "relative_enthalpy_kj_per_mol": 1.5}
{"isomer": "C[Si](C)(C)/C=C\\C=C/Br", "relative_enthalpy_kj_per_mol": 4.3}
{"isomer": "C[Si](C)(C)/C=C\\C=C\\Br", "relative_enthalpy_kj_per_mol": 4.4}